## Isomers, calculated (isolated molecules, 298.15 K)

### C5H8FN (±1.4 kJ/mol)

isomer: relative enthalpy (kJ/mol)
C=CCN/C=C\F: 0
C#CC[C@H](F)CN: 19
C=C[C@H]1N[C@H]1CF: 22
C#CC[C@H](N)CF: 22
NCC=C=CCF: 32
C#C[C@H](F)CCN: 37

### C14H16ClN5O3 (±1.4 kJ/mol)

NCc1cccc2c1[C@H](N)[C@H](Cl)[C@@]2(NN)C(=O)Oc1cnco1: 0
NCc1cccc2c1[C@H](N)[C@H](Cl)[C@]2(NN)C(=O)Oc1cnco1: 1
NCc1cccc2c1[C@H](N)[C@@H](Cl)[C@@]2(NN)C(=O)Oc1cnco1: 4
NCc1cccc2c1[C@H](N)[C@@H](Cl)[C@]2(NN)C(=O)Oc1cnco1: 4

### C18H21NO3S2 (±4 kJ/mol)

CO[C@H]1CC[C@H]2SCO[C@@]2(NC(=O)c2ccc3ccsc3c2)CC1: 0
O=C(O)c1cc(OCc2cccs2)ccc1CNC1CCSCC1: 22

### C5H10N2OSi (±1.7 kJ/mol)

C[Si](C)(C)c1ncno1: 0
N#CCCC(=O)NC[SiH3]: 15
CN(CC#N)C(=O)C[SiH3]: 41
N#CCCN(C=O)C[SiH3]: 53
C[Si](C)(C)c1cnno1: 57
N#CCCOC(=N)C[SiH3]: 64
C[Si](C)(C)c1conn1: 65
CO/C(CC#N)=N/C[SiH3]: 122
CN(C)c1cc([SiH3])no1: 193

### C5H2N2O2 (±1.7 kJ/mol)

N#Cc1coc(C=O)n1: 0
N#CCC(=O)C(=O)C#N: 34
N#Cc1cc(C=O)no1: 104

### C7H11ClFN5O3S (±1.2 kJ/mol)

NNc1cc(S(=O)(=O)[C@H](CO)[C@@H](N)Cl)nc(F)n1: 0
NNc1cc(S(=O)(=O)[C@H](CO)[C@H](N)Cl)nc(F)n1: 4

### C10H12FNOS (±3 kJ/mol)

CC(=O)NCSCc1ccc(F)cc1: 0
NCCSC(=O)Cc1ccc(F)cc1: 36
CSCN(C=O)Cc1ccc(F)cc1: 45
CO/C(Cc1ccc(F)cc1)=N/CS: 107

### C8H17P (±0.8 kJ/mol)

CC(C)[C@H]1C[C@@H]1P(C)C: 0
CC(C)[C@H]1C[C@H]1P(C)C: 5